**Enthalpies of isomers (computed, gas phase, 298.15 K, machine-learned potential, ±3 kJ/mol)**

C13H14ClN5O4:

isomer: relative enthalpy (kJ/mol)
COC(=O)C(=O)NNc1cc(/N=C/[C@@H]2C[C@@]2(Cl)C(C)=O)ncn1: 0
COC(=O)c1c(Cl)ccc(N(C/C=N\O)c2c[nH]cn2)c1NO: 181

C7H11ClO2S:

CS(=O)(=O)[C@@H]1C=CCC[C@H]1Cl: 0
CS(=O)(=O)/C=C/[C@@H]1C[C@H]1CCl: 111
CS(=O)(=O)/C(=C/CCl)C1CC1: 122
CS(=O)(=O)/C=C(\CCl)C1CC1: 124
C=C[C@@H](OC/C=C/Cl)[S@](C)=O: 196

C7H7BN4O2S:

OB(O)c1cncn1/C=C/c1ncsn1: 0
OB(O)CSc1cncc2nncnc12: 91

C8H15N3O2:

CC(=O)N[C@@H]1CCN(CN)C(=O)C1: 0
CN(C)[C@@H]1CCN(C(N)=O)C(=O)C1: 12
NC(=O)CNC(=O)[C@@H](N)C1CCC1: 57
CC(=O)N[C@@H](N)C(=O)NCC1CC1: 67
CC(=O)NCNC(=O)[C@@H](N)C1CC1: 75